**Conformers of CCC/C=C/c1ccncc1 (computed, isolated molecules, atoms numbered as in the SMILES, hydrogens last, ±0.4 kJ/mol)**

| conformer | shape | energy above the lowest (kJ/mol) |
| --- | --- | --- |
| 1 | C1-C2-C3-C4 178°; C2-C3-C4-C5 118°; C4-C5-C6-C7 7° | 0.00 |
| 2 | C1-C2-C3-C4 178°; C2-C3-C4-C5 118°; C4-C5-C6-C7 169° | 0.04 |
| 3 | C1-C2-C3-C4 -66°; C2-C3-C4-C5 119°; C4-C5-C6-C7 169° | 0.09 |
| 4 | C1-C2-C3-C4 -65°; C2-C3-C4-C5 118°; C4-C5-C6-C7 8° | 0.13 |
| 5 | C1-C2-C3-C4 63°; C2-C3-C4-C5 114°; C4-C5-C6-C7 6° | 2.28 |